Calculated positions (Å), relaxed molecules. Atoms in the order of the SMILES, hydrogens last

atom x y z
C1 2.29 0.75 -2.37
O2 2.59 0.80 -0.99
C3 1.64 0.30 -0.16
C4 0.46 -0.22 -0.49
C5 -0.49 -0.73 0.53
C6 -0.54 -0.19 1.90
C7 -1.67 0.13 0.95
C8 -2.96 -0.55 1.15
O9 -3.06 -1.66 1.64
H10 3.14 1.17 -2.88
H11 2.14 -0.28 -2.70
H12 1.39 1.33 -2.59
H13 1.97 0.36 0.87
H14 0.15 -0.30 -1.53
H15 -0.77 -1.78 0.44
H16 -0.80 -0.88 2.70
H17 0.10 0.63 2.16
H18 -1.71 1.13 0.54
H19 -3.86 -0.01 0.82

Bonds of each atom but hydrogen, with their lengths:
C1: O2 1.41, H10 1.08, H11 1.09, H12 1.09
O2: C1 1.41, C3 1.36
C3: O2 1.36, C4 1.33, H13 1.08
C4: C3 1.33, C5 1.48, H14 1.09
C5: C4 1.48, C6 1.47, C7 1.52, H15 1.09
C6: C5 1.47, C7 1.51, H16 1.09, H17 1.07
C7: C5 1.52, C6 1.51, C8 1.47, H18 1.08
C8: C7 1.47, O9 1.22, H19 1.10
O9: C8 1.22

Double bonds: C3=C4, C8=O9

SMILES: CO/C=C/[C@H]1C[C@@H]1C=O

atom x y z
C1 -1.11 -0.95 -2.00
N2 -0.29 -0.10 -1.16
C3 -0.81 1.10 -0.75
C4 -0.42 1.93 0.24
Si5 0.88 1.88 1.55
C6 0.72 -0.77 -0.40
C7 0.17 -1.54 0.79
O8 -0.99 -1.63 1.09
O9 1.17 -2.14 1.46
H10 -1.73 -0.34 -2.64
H11 -0.47 -1.58 -2.62
H12 -1.76 -1.60 -1.40
H13 -1.64 1.40 -1.37
H14 -1.00 2.85 0.26
H15 0.85 0.64 2.36
H16 0.67 3.03 2.45
H17 2.26 1.98 1.01
H18 1.25 -1.48 -1.03
H19 1.47 -0.07 -0.04
H20 0.76 -2.60 2.21

Bonds of each atom but hydrogen, with their lengths:
C1: N2 1.45, H10 1.08, H11 1.09, H12 1.10
N2: C1 1.45, C3 1.37, C6 1.43
C3: N2 1.37, C4 1.35, H13 1.08
C4: C3 1.35, Si5 1.85, H14 1.09
Si5: C4 1.85, H15 1.48, H16 1.48, H17 1.49
C6: N2 1.43, C7 1.52, H18 1.09, H19 1.09
C7: C6 1.52, O8 1.20, O9 1.34
O8: C7 1.20
O9: C7 1.34, H20 0.97

Double bonds: C3=C4, C7=O8

SMILES: CN(/C=C\[SiH3])CC(=O)O

atom x y z
C1 -1.00 2.63 1.91
N2 -0.48 1.31 1.63
C3 -1.27 0.29 2.30
C4 0.93 1.20 2.00
C5 1.50 0.12 1.11
O6 1.69 -1.02 1.46
C7 1.80 0.54 -0.34
O8 2.04 1.70 -0.57
C9 1.78 -0.54 -1.39
C10 0.37 -0.68 -1.94
C11 -0.75 -1.25 -1.05
C12 -1.31 -1.97 -2.29
C13 0.08 -1.82 -2.94
H14 -2.04 2.69 1.59
H15 -0.43 3.38 1.36
H16 -0.96 2.88 2.98
H17 -2.29 0.33 1.94
H18 -0.86 -0.70 2.08
H19 -1.27 0.42 3.39
H20 1.08 0.93 3.05
H21 1.43 2.13 1.77
H22 2.47 -0.25 -2.18
H23 2.09 -1.48 -0.95
H24 0.05 0.28 -2.37
H25 -1.39 -0.54 -0.52
H26 -0.34 -1.97 -0.33
H27 -1.71 -2.97 -2.17
H28 -2.05 -1.35 -2.80
H29 0.71 -2.68 -2.72
H30 0.14 -1.60 -4.00

Bonds of each atom but hydrogen, with their lengths:
C1: N2 1.45, H14 1.09, H15 1.09, H16 1.10
N2: C1 1.45, C3 1.45, C4 1.46
C3: N2 1.45, H17 1.08, H18 1.09, H19 1.10
C4: N2 1.46, C5 1.51, H20 1.09, H21 1.08
C5: C4 1.51, O6 1.21, C7 1.54
O6: C5 1.21
C7: C5 1.54, O8 1.21, C9 1.51
O8: C7 1.21
C9: C7 1.51, C10 1.52, H22 1.09, H23 1.08
C10: C9 1.52, C11 1.54, C13 1.54, H24 1.10
C11: C10 1.54, C12 1.54, H25 1.09, H26 1.10
C12: C11 1.54, C13 1.54, H27 1.08, H28 1.09
C13: C10 1.54, C12 1.54, H29 1.09, H30 1.08

Double bonds: C5=O6, C7=O8

SMILES: CN(C)CC(=O)C(=O)CC1CCC1

atom x y z
C1 -3.40 0.25 -0.38
C2 -2.23 0.82 -0.10
C3 -1.08 0.15 0.54
C4 -0.96 -1.35 0.59
C5 -0.07 -0.56 -0.33
C6 1.38 -0.44 0.01
O7 1.87 0.79 -0.49
C8 3.25 0.93 -0.23
H9 -4.19 0.81 -0.88
H10 -3.61 -0.78 -0.12
H11 -2.07 1.86 -0.37
H12 -0.64 0.68 1.37
H13 -1.75 -1.94 0.13
H14 -0.52 -1.79 1.47
H15 -0.30 -0.61 -1.38
H16 1.95 -1.27 -0.43
H17 1.52 -0.48 1.10
H18 3.83 0.14 -0.72
H19 3.46 0.90 0.84
H20 3.56 1.89 -0.63

Bonds of each atom but hydrogen, with their lengths:
C1: C2 1.33, H9 1.09, H10 1.08
C2: C1 1.33, C3 1.48, H11 1.09
C3: C2 1.48, C4 1.51, C5 1.51, H12 1.08
C4: C3 1.51, C5 1.50, H13 1.09, H14 1.08
C5: C3 1.51, C4 1.50, C6 1.49, H15 1.08
C6: C5 1.49, O7 1.42, H16 1.10, H17 1.10
O7: C6 1.42, C8 1.41
C8: O7 1.41, H18 1.10, H19 1.09, H20 1.09

Double bond: C1=C2

SMILES: C=C[C@H]1C[C@@H]1COC

atom x y z
O1 2.40 -2.51 -0.47
C2 1.48 -1.64 -1.13
Si3 2.52 -0.61 -2.32
C4 0.71 -0.84 -0.09
O5 0.12 -1.81 0.77
C6 -0.35 0.07 -0.72
C7 -1.12 0.81 0.34
C8 -2.30 0.29 0.89
C9 -2.93 0.99 1.91
N10 -2.49 2.14 2.42
C11 -1.36 2.63 1.89
C12 -0.65 2.00 0.87
H13 1.92 -2.92 0.25
H14 0.74 -2.23 -1.69
H15 3.41 -1.51 -3.08
H16 1.65 0.13 -3.25
H17 3.32 0.36 -1.54
H18 1.42 -0.23 0.48
H19 -0.26 -1.36 1.53
H20 -1.03 -0.55 -1.31
H21 0.12 0.78 -1.38
H22 -2.72 -0.63 0.51
H23 -3.85 0.60 2.34
H24 -1.01 3.56 2.31
H25 0.26 2.46 0.49

Bonds of each atom but hydrogen, with their lengths:
O1: C2 1.43, H13 0.96
C2: O1 1.43, Si3 1.89, C4 1.52, H14 1.10
Si3: C2 1.89, H15 1.48, H16 1.47, H17 1.48
C4: C2 1.52, O5 1.42, C6 1.53, H18 1.10
O5: C4 1.42, H19 0.96
C6: C4 1.53, C7 1.50, H20 1.09, H21 1.08
C7: C6 1.50, C8 1.40, C12 1.38
C8: C7 1.40, C9 1.39, H22 1.08
C9: C8 1.39, N10 1.33, H23 1.09
N10: C9 1.33, C11 1.34
C11: N10 1.34, C12 1.39, H24 1.08
C12: C7 1.38, C11 1.39, H25 1.09

Aromatic bonds: C7:C8, C7:C12, C8:C9, C9:N10, N10:C11, C11:C12

SMILES: O[C@H]([SiH3])[C@H](O)Cc1ccncc1

atom x y z
C1 -3.00 0.45 -0.32
S2 -1.89 -0.72 -1.12
O3 -0.97 -1.19 -0.05
C4 -1.02 0.48 -2.11
C5 0.11 1.06 -1.72
C6 0.70 0.94 -0.35
O7 0.30 1.58 0.59
O8 1.75 0.13 -0.34
C9 2.38 -0.09 0.94
C10 1.55 -1.03 1.79
O11 1.36 -2.28 1.17
H12 -2.38 1.15 0.24
H13 -3.59 0.96 -1.08
H14 -3.64 -0.12 0.34
H15 -1.45 0.64 -3.09
H16 0.63 1.72 -2.39
H17 3.33 -0.55 0.69
H18 2.52 0.86 1.44
H19 2.10 -1.21 2.72
H20 0.60 -0.57 2.04
H21 0.61 -2.18 0.58

Bonds of each atom but hydrogen, with their lengths:
C1: S2 1.80, H12 1.09, H13 1.09, H14 1.08
S2: C1 1.80, O3 1.49, C4 1.78
O3: S2 1.49
C4: S2 1.78, C5 1.33, H15 1.08
C5: C4 1.33, C6 1.50, H16 1.07
C6: C5 1.50, O7 1.21, O8 1.33
O7: C6 1.21
O8: C6 1.33, C9 1.44
C9: O8 1.44, C10 1.51, H17 1.08, H18 1.08
C10: C9 1.51, O11 1.41, H19 1.10, H20 1.08
O11: C10 1.41, H21 0.96

Double bonds: S2=O3, C4=C5, C6=O7

SMILES: C[S@](=O)/C=C\C(=O)OCCO

atom x y z
O1 1.60 -1.13 -0.94
C2 0.46 -1.58 -0.98
C3 -0.70 -0.93 -0.40
C4 -0.59 0.25 0.25
O5 -1.67 0.82 0.79
C6 0.71 1.00 0.43
F7 0.43 2.17 1.15
H8 0.26 -2.53 -1.50
H9 -1.67 -1.40 -0.48
H10 -1.40 1.65 1.20
H11 1.43 0.42 0.99
H12 1.14 1.27 -0.52

Bonds of each atom but hydrogen, with their lengths:
O1: C2 1.23
C2: O1 1.23, C3 1.45, H8 1.10
C3: C2 1.45, C4 1.35, H9 1.08
C4: C3 1.35, O5 1.34, C6 1.51
O5: C4 1.34, H10 0.96
C6: C4 1.51, F7 1.40, H11 1.08, H12 1.08
F7: C6 1.40

Double bonds: O1=C2, C3=C4

SMILES: O=C/C=C(/O)CF

atom x y z
C1 2.20 2.42 -2.67
C2 1.12 1.96 -1.74
O3 0.39 2.65 -1.09
O4 1.06 0.59 -1.73
C5 0.13 -0.02 -0.94
C6 -0.88 0.34 -0.14
C7 -1.23 -1.12 0.14
C8 -1.12 -1.60 1.56
C9 -1.56 -0.72 2.70
C10 -0.10 -1.00 2.49
C11 -0.03 -1.50 -0.80
H12 2.01 2.05 -3.67
H13 3.16 2.02 -2.34
H14 2.23 3.51 -2.67
H15 -1.30 1.28 0.17
H16 -2.19 -1.41 -0.28
H17 -1.29 -2.66 1.69
H18 -2.06 -1.19 3.54
H19 -1.92 0.27 2.45
H20 0.50 -0.19 2.10
H21 0.40 -1.65 3.19
H22 -0.30 -2.04 -1.70
H23 0.78 -2.01 -0.28

Bonds of each atom but hydrogen, with their lengths:
C1: C2 1.50, H12 1.08, H13 1.09, H14 1.09
C2: C1 1.50, O3 1.20, O4 1.37
O3: C2 1.20
O4: C2 1.37, C5 1.36
C5: O4 1.36, C6 1.34, C11 1.50
C6: C5 1.34, C7 1.53, H15 1.08
C7: C6 1.53, C8 1.50, C11 1.57, H16 1.09
C8: C7 1.50, C9 1.51, C10 1.51, H17 1.08
C9: C8 1.51, C10 1.50, H18 1.08, H19 1.08
C10: C8 1.51, C9 1.50, H20 1.08, H21 1.08
C11: C5 1.50, C7 1.57, H22 1.08, H23 1.09

Double bonds: C2=O3, C5=C6

SMILES: CC(=O)OC1=C[C@H](C2CC2)C1